Computed reaction energies (isolated molecules, 298.15 K, ±3 kJ/mol):

| reaction | type | ΔH (kJ/mol) |
| --- | --- | --- |
| Oc1ccncn1 + ClCl -> Oc1ccnc(Cl)n1 + Cl | chlorination of the aromatic ring | -124.3 |
| Oc1ccncn1 + O[N+](=O)[O-] -> O=[N+]([O-])c1cncnc1O + O | nitration of the aromatic ring with nitric acid | -106.3 |
| Oc1ccncn1 + ClCl -> Oc1cc(Cl)ncn1 + Cl | chlorination of the aromatic ring | -126.4 |
| Oc1ccncn1 + O[N+](=O)[O-] -> O=[N+]([O-])c1cc(O)ncn1 + O | nitration of the aromatic ring with nitric acid | -109.0 |